A relaxed molecule, calculated positions (Å). Atoms in no particular order

atom x y z
H1 -3.140 3.148 0.380
H2 -0.058 0.379 1.145
C3 2.144 -0.995 -2.661
H4 1.912 -0.809 1.196
O5 5.103 0.816 -1.921
H6 -1.223 2.487 1.834
H7 -0.448 -0.316 2.713
C8 3.050 -0.267 -0.530
H9 0.304 -2.078 -2.562
H10 -3.454 0.267 -0.164
H11 -0.518 -3.057 -0.343
C12 -2.169 2.000 2.074
N13 4.254 0.263 -2.605
H14 3.839 0.227 0.013
C15 -2.127 0.511 1.665
H16 -2.445 2.244 3.098
H17 2.239 -1.042 -3.733
C18 -0.211 -2.097 0.057
C19 -3.210 2.230 0.957
H20 -4.225 2.122 1.334
H21 -1.917 1.117 -0.418
H22 -2.873 -0.052 2.233
O23 4.285 0.184 -3.825
H24 -1.766 -2.169 1.422
C25 -0.796 -0.220 1.680
C26 1.071 -1.567 -1.995
C27 -2.718 0.923 0.297
C28 -0.934 -1.574 1.057
C29 0.951 -1.483 -0.603
C30 3.115 -0.347 -1.913
C31 1.965 -0.840 0.118

Bonds of each atom but hydrogen, with their lengths:
C3: H17 1.077, C26 1.386, C30 1.386
O5: N13 1.222
C8: H14 1.078, C30 1.387, C31 1.388
C12: H6 1.091, C15 1.545, H16 1.088, C19 1.544
N13: O5 1.222, O23 1.223, C30 1.466
C15: C12 1.545, H22 1.094, C25 1.519, C27 1.546
C18: H11 1.084, C28 1.340, C29 1.471
C19: H1 1.087, C12 1.544, H20 1.088, C27 1.545
O23: N13 1.223
C25: H2 1.091, H7 1.094, C15 1.519, C28 1.497
C26: C3 1.386, H9 1.082, C29 1.400
C27: H10 1.088, C15 1.546, C19 1.545, H21 1.091
C28: C18 1.340, H24 1.086, C25 1.497
C29: C18 1.471, C26 1.400, C31 1.401
C30: C3 1.386, C8 1.387, N13 1.466
C31: H4 1.080, C8 1.388, C29 1.401

Double bonds: O5=N13, C18=C28
Aromatic bonds: C3:C26, C3:C30, C8:C30, C8:C31, C26:C29, C29:C31

SMILES: O=[N+]([O-])c1ccc(/C=C\CC2CCC2)cc1

Atoms in the order of the SMILES: O5, N13, O23, C30, C3, C26, C29, C18, C28, C25, C15, C12, C19, C27, C31, C8